# Heats of reaction (calculated, isolated molecules, 298.15 K, ±2 kJ/mol)

| reaction | reaction enthalpy (kJ/mol) | ΔG (kJ/mol) |
| --- | --- | --- |
| C#CCC=C=C + 1,3-butadiene (C=CC=C) = C#CCC=C1CC=CCC1 | -213 | -151 |
| C#CCC=C=C + bromine (BrBr) = C#CCC(Br)C(=C)Br | -162 | -112 |
| C#CCC=C=C + 1,3-butadiene (C=CC=C) = C#CCC1CC=CCC1=C | -220 | -157 |
| C#CCC=C=C + hydrogen bromide (Br) = C#CCC=CCBr | -118 | -73 |